Effects of one substituent, calculated (isolated molecules, 298.15 K, ±0.5 kcal/mol):

Bond dissociation enthalpy:

substituent	molecule	product	bond dissociation enthalpy (kcal/mol)
phenyl	CC(C)(C)CC(C)(C)c1ccccc1	C[C](CC(C)(C)C)c1ccccc1 + [CH3]	71.1
acetyl	CC(=O)C(C)(C)CC(C)(C)C	C[C](CC(C)(C)C)C(C)=O + [CH3]	73.6
methylthio	CSC(C)(C)CC(C)(C)C	CS[C](C)CC(C)(C)C + [CH3]	77.0
tert-butyl	CC(C)(C)CC(C)(C)C(C)(C)C	C[C](CC(C)(C)C)C(C)(C)C + [CH3]	77.9
nitro	CC(C)(C)CC(C)(C)[N+](=O)[O-]	C[C](CC(C)(C)C)[N+](=O)[O-] + [CH3]	80.1
methyl	CC(C)(C)CC(C)(C)C	[CH3] + C[C](C)CC(C)(C)C	81.5
chloro	CC(C)(C)CC(C)(C)Cl	C[C](Cl)CC(C)(C)C + [CH3]	82.5
fluoro	CC(C)(C)CC(C)(C)F	C[C](F)CC(C)(C)C + [CH3]	87.0

substituent	molecule	product	bond dissociation enthalpy (kcal/mol)
vinyl	C=CCN(C)C(=O)Cc1ccccc1	[CH2]C=C + C[N]C(=O)Cc1ccccc1	75.6
formyl	CN(CC=O)C(=O)Cc1ccccc1	C[N]C(=O)Cc1ccccc1 + [CH2]C=O	82.4
carboxy	CN(CC(=O)O)C(=O)Cc1ccccc1	C[N]C(=O)Cc1ccccc1 + [CH2]C(=O)O	85.5
methoxy	COCN(C)C(=O)Cc1ccccc1	[CH2]OC + C[N]C(=O)Cc1ccccc1	89.8
chloro	CN(CCl)C(=O)Cc1ccccc1	C[N]C(=O)Cc1ccccc1 + [CH2]Cl	90.1
isopropyl	CC(C)CN(C)C(=O)Cc1ccccc1	[CH2]C(C)C + C[N]C(=O)Cc1ccccc1	91.2
hydroxy	CN(CO)C(=O)Cc1ccccc1	C[N]C(=O)Cc1ccccc1 + [CH2]O	92.0
hydroxymethyl	CN(CCO)C(=O)Cc1ccccc1	C[N]C(=O)Cc1ccccc1 + [CH2]CO	92.2

Oxime formation with NO:

substituent	molecule	product	reaction enthalpy (kcal/mol)
H	O=CC(=O)O	O=C(O)C=NO + O	-16.3
carboxymethyl	O=C(O)CC(=O)C(=O)O	O=C(O)CC(=NO)C(=O)O + O	-14.7
trifluoromethyl	O=C(O)C(=O)C(F)(F)F	O=C(O)C(=NO)C(F)(F)F + O	-14.1
benzyl	O=C(O)C(=O)Cc1ccccc1	O=C(O)C(Cc1ccccc1)=NO + O	-13.9
fluoromethyl	O=C(O)C(=O)CF	O=C(O)C(CF)=NO + O	-12.7
4-cyanophenyl	N#Cc1ccc(C(=O)C(=O)O)cc1	N#Cc1ccc(C(=NO)C(=O)O)cc1 + O	-11.9
isopropenyl	C=C(C)C(=O)C(=O)O	C=C(C)C(=NO)C(=O)O + O	-10.6
4-fluorophenyl	O=C(O)C(=O)c1ccc(F)cc1	O=C(O)C(=NO)c1ccc(F)cc1 + O	-10.5